Computed electron affinities of radicals (gas phase, 298.15 K, ±1.8 kJ/mol)

| radical | anion | electron affinity (kJ/mol) |
| --- | --- | --- |
| O=C1[CH]CC(S)N1 | O=C1[CH-]CC(S)N1 | 175.9 |
| C=C[C](C#N)N=C=O | C=C[C-](C#N)N=C=O | 209.6 |
| O=C1CCC([S])N1 | O=C1CCC([S-])N1 | 261.8 |
| O=C1CCC(S)[N]1 | O=C1CCC(S)[N-]1 | 287.9 |